**Calculated acidities (isolated molecules, 298.15 K, machine-learned potential, ±0.5 kcal/mol)**

**NC(=O)CNCC(F)(F)F**

{"ion_formed": "[NH-]C(=O)CNCC(F)(F)F", "atom": "N", "deprotonation_enthalpy_kcal_per_mol": 350.8}
{"ion_formed": "NC(=O)C[N-]CC(F)(F)F", "atom": "N", "deprotonation_enthalpy_kcal_per_mol": 364.2}
{"ion_formed": "NC(=O)[CH-]NCC(F)(F)F", "atom": "C", "deprotonation_enthalpy_kcal_per_mol": 366.2}

**C=CCS(=O)(=O)NCN(C)C**

{"ion_formed": "C=CCS(=O)(=O)[N-]CN(C)C", "atom": "N", "deprotonation_enthalpy_kcal_per_mol": 342.6}
{"ion_formed": "C=C[CH-]S(=O)(=O)NCN(C)C", "atom": "C", "deprotonation_enthalpy_kcal_per_mol": 354.1}

**O=C(C[N+](=O)[O-])NCCc1ccccc1**

{"ion_formed": "O=C([CH-][N+](=O)[O-])NCCc1ccccc1", "atom": "C", "deprotonation_enthalpy_kcal_per_mol": 330.9}
{"ion_formed": "O=C(C[N+](=O)[O-])[N-]CCc1ccccc1", "atom": "N", "deprotonation_enthalpy_kcal_per_mol": 343.9}

**O=S(=O)(C#Cc1nc2nccnc2[nH]1)NC1NC2CCCCC2S1**

{"ion_formed": "O=S(=O)(C#Cc1nc2nccnc2[n-]1)NC1NC2CCCCC2S1", "atom": "N", "deprotonation_enthalpy_kcal_per_mol": 315.9}
{"ion_formed": "O=S(=O)(C#Cc1nc2nccnc2[nH]1)[N-]C1NC2CCCCC2S1", "atom": "N", "deprotonation_enthalpy_kcal_per_mol": 319.5}

**C=C(C)COC(C)=O**

{"ion_formed": "C=C(C)COC([CH2-])=O", "atom": "C", "deprotonation_enthalpy_kcal_per_mol": 369.0}

**C#CCOC(=O)NCCC**

{"ion_formed": "C#CCOC(=O)[N-]CCC", "atom": "N", "deprotonation_enthalpy_kcal_per_mol": 356.8}
{"ion_formed": "[C-]#CCOC(=O)NCCC", "atom": "C", "deprotonation_enthalpy_kcal_per_mol": 372.6}

**C#CCNC(=O)C(N)C(F)(F)F**

{"ion_formed": "C#CC[N-]C(=O)C(N)C(F)(F)F", "atom": "N", "deprotonation_enthalpy_kcal_per_mol": 342.6}
{"ion_formed": "C#CCNC(=O)[C-](N)C(F)(F)F", "atom": "C", "deprotonation_enthalpy_kcal_per_mol": 354.9}
{"ion_formed": "C#CCNC(=O)C([NH-])C(F)(F)F", "atom": "N", "deprotonation_enthalpy_kcal_per_mol": 364.2}
{"ion_formed": "[C-]#CCNC(=O)C(N)C(F)(F)F", "atom": "C", "deprotonation_enthalpy_kcal_per_mol": 366.0}

**O=C(CCl)C(=O)c1ccccc1**

{"ion_formed": "O=C([CH-]Cl)C(=O)c1ccccc1", "atom": "C", "deprotonation_enthalpy_kcal_per_mol": 341.8}